Bonds broken and formed, calculated (gas phase, 298.15 K, bond dissociation enthalpies in kJ/mol, machine-learned potential, ±2 kJ/mol)

C=Cc1oc(OC(C)=O)cc1N + hydrogen fluoride (F) -> CC(=O)F + C=Cc1oc(O)cc1N
Broken: C-O in C=Cc1oc(OC(C)=O)cc1N 195.9, F-H in hydrogen fluoride (F) 570.3
Formed: C-F in CC(=O)F 509.2, O-H in C=Cc1oc(O)cc1N 247.3
ΔH = 766.2 - 756.5 = 9.7 kJ/mol

C=Cc1oc(OC)cc1SC + methane (C) -> dimethyl sulfide (CSC) + C=Cc1ccc(OC)o1
Broken: S-C in C=Cc1oc(OC)cc1SC 390.3, C-H in methane (C) 438.0
Formed: S-C in dimethyl sulfide (CSC) 304.5, C-H in C=Cc1ccc(OC)o1 500.4
ΔH = 828.3 - 804.9 = 23.4 kJ/mol